Bond lengths and angles of C1C[C@@H]2NCSCC[C@H]2CN1 (calculated, isolated molecules, atoms numbered as in the SMILES, hydrogens last):

| bond | length (Å) |
| --- | --- |
| C1-C2 | 1.516 |
| C2-C3 | 1.525 |
| C3-N4 | 1.456 |
| N4-C5 | 1.437 |
| C5-S6 | 1.826 |
| S6-C7 | 1.819 |
| C7-C8 | 1.520 |
| C8-C9 | 1.533 |
| C9-C10 | 1.528 |
| C10-N11 | 1.453 |
| N11-C1 | 1.455 |
| C9-C3 | 1.541 |

| angle | value (degrees) |
| --- | --- |
| C2-C1-N11 | 108.8 |
| C1-C2-C3 | 112.1 |
| C2-C3-N4 | 106.9 |
| C2-C3-C9 | 110.8 |
| N4-C3-C9 | 117.0 |
| C3-N4-C5 | 118.2 |
| N4-C5-S6 | 117.4 |
| C5-S6-C7 | 104.1 |
| S6-C7-C8 | 115.9 |
| C7-C8-C9 | 115.8 |
| C8-C9-C10 | 108.4 |
| C8-C9-C3 | 113.0 |
| C10-C9-C3 | 109.2 |
| C9-C10-N11 | 111.4 |